Conformers (calculated, isolated molecules, atoms numbered as in the SMILES, hydrogens last, from a machine-learned potential, ±0.1 kcal/mol):

**COCOC(=O)CC(C)C**

conformer: shape | relative energy (kcal/mol)
1: C1-O2-C3-O4 -77°; O2-C3-O4-C5 102°; C3-O4-C5-O6 -1°; O4-C5-C7-C8 72°; C5-C7-C8-C9 64° | 0.00
2: C1-O2-C3-O4 -81°; O2-C3-O4-C5 97°; C3-O4-C5-O6 -2°; O4-C5-C7-C8 112°; C5-C7-C8-C9 -65° | 0.08
3: C1-O2-C3-O4 -71°; O2-C3-O4-C5 -179°; C3-O4-C5-O6 -2°; O4-C5-C7-C8 160°; C5-C7-C8-C9 170° | 0.23
4: C1-O2-C3-O4 71°; O2-C3-O4-C5 -180°; C3-O4-C5-O6 -1°; O4-C5-C7-C8 162°; C5-C7-C8-C9 170° | 0.25
5: C1-O2-C3-O4 70°; O2-C3-O4-C5 175°; C3-O4-C5-O6 1°; O4-C5-C7-C8 57°; C5-C7-C8-C9 58° | 0.53

**COCOC(=O)CC(F)F**

1: C1-O2-C3-O4 -76°; O2-C3-O4-C5 101°; C3-O4-C5-O6 0°; O4-C5-C7-C8 -149°; C5-C7-C8-F9 -172° | 0.00
2: C1-O2-C3-O4 -69°; O2-C3-O4-C5 -84°; C3-O4-C5-O6 -3°; O4-C5-C7-C8 -151°; C5-C7-C8-F9 71° | 0.08
3: C1-O2-C3-O4 -72°; O2-C3-O4-C5 -179°; C3-O4-C5-O6 -1°; O4-C5-C7-C8 150°; C5-C7-C8-F9 -71° | 0.29
4: C1-O2-C3-O4 72°; O2-C3-O4-C5 -180°; C3-O4-C5-O6 -1°; O4-C5-C7-C8 153°; C5-C7-C8-F9 -71° | 0.47
5: C1-O2-C3-O4 71°; O2-C3-O4-C5 179°; C3-O4-C5-O6 1°; O4-C5-C7-C8 48°; C5-C7-C8-F9 180° | 1.01

**COCOC(=O)CC1CC1**

1: C1-O2-C3-O4 -75°; O2-C3-O4-C5 101°; C3-O4-C5-O6 2°; O4-C5-C7-C8 -166°; C5-C7-C8-C9 159° | 0.00
2: C1-O2-C3-O4 68°; O2-C3-O4-C5 85°; C3-O4-C5-O6 6°; O4-C5-C7-C8 -171°; C5-C7-C8-C9 88° | 0.13
3: C1-O2-C3-O4 69°; O2-C3-O4-C5 -180°; C3-O4-C5-O6 -2°; O4-C5-C7-C8 166°; C5-C7-C8-C9 -158° | 0.56
4: C1-O2-C3-O4 -71°; O2-C3-O4-C5 -175°; C3-O4-C5-O6 -2°; O4-C5-C7-C8 171°; C5-C7-C8-C9 -157° | 0.59
5: C1-O2-C3-O4 -71°; O2-C3-O4-C5 172°; C3-O4-C5-O6 2°; O4-C5-C7-C8 55°; C5-C7-C8-C9 147° | 0.64